## Six-legged bug cut from silver chloride, Ag18Cl18, calculated

Root-mean-square spreads of the atoms along three axes (Å): as cut 5.2 × 3.6 × 1.8, relaxed 4.0 × 2.2 × 1.7

Energy released: 25.0 eV, ±2%